Enthalpies of isomers (calculated, isolated molecules, 298.15 K):

**C11H10N2O5 (±1.2 kJ/mol)**

isomer	relative enthalpy (kJ/mol)
COC(=O)CC(=O)/N=C/c1ccc([N+](=O)[O-])cc1	0
COC(=O)CC(=O)/N=C\c1ccc([N+](=O)[O-])cc1	14

**C8H14O (±0.8 kJ/mol)**

isomer	relative enthalpy (kJ/mol)
C=C[C@H]1CCCC[C@@H]1O	0
C=C[C@H]1CCCC[C@H]1O	4

**C3H4F3NO2 (±1.7 kJ/mol)**

isomer	relative enthalpy (kJ/mol)
O=[N+]([O-])CCC(F)(F)F	237
O=[N+]([O-])C[C@H](F)C(F)F	303
O=C(CC(F)(F)F)NO	104
N[C@H]1O[C@H]1OC(F)(F)F	97
N=C(O)COC(F)(F)F	0

**C2H4BrNO (±0.6 kJ/mol)**

isomer	relative enthalpy (kJ/mol)
O[C@H]1N[C@@H]1Br	0
O[C@H]1N[C@H]1Br	1

**C5H4FN (±1.4 kJ/mol)**

isomer	relative enthalpy (kJ/mol)
C=C(F)/C=C/C#N	0
N#CC#CCCF	78
N#CC1=C[C@H](F)C1	53
C=C(C#N)/C=C/F	14
N#C[C@H]1C=C(F)C1	52
N#CCC#CCF	101

**C4H5F4NO2 (±2 kJ/mol)**

isomer	relative enthalpy (kJ/mol)
O=C(NCC(F)(F)F)OCF	10
O=C(O)[C@H](CF)NC(F)(F)F	25
N=C(CF)OCOC(F)(F)F	137
O=C(NCF)OCC(F)(F)F	18
N=C(COC(F)(F)F)OCF	111
N[C@H](C(=O)OCF)C(F)(F)F	61
O=N[C@H](CCF)OC(F)(F)F	303
N[C@H](F)C(=O)OCC(F)(F)F	51
NC(=O)C[C@H](F)OC(F)(F)F	0

**C14H12F3N (±3 kJ/mol)**

isomer	relative enthalpy (kJ/mol)
Nc1cccc(Cc2ccccc2)c1C(F)(F)F	0
NCc1cc(-c2ccccc2)ccc1C(F)(F)F	2
NCc1cccc(C(F)(F)F)c1-c1ccccc1	11

**C7H12O3S (±0.9 kJ/mol)**

isomer	relative enthalpy (kJ/mol)
CC/C=C\C(=O)CS(C)(=O)=O	10
CC/C=C/C(=O)CS(C)(=O)=O	0